Geometry of COc1c(Cl)c(/C=N\O)c(NO)c(C)c1N(C)C, C11H16ClN3O3 (computed, isolated molecules, Å, at the energy minimum):

Rotational constants (GHz): 0.483, 0.348, 0.225

34
C11H16ClN3O3
C -2.4571 -2.1141 1.0757
O -2.5597 -0.7236 0.7731
C -1.3418 -0.1167 0.6726
C -0.8026 0.5331 1.7708
Cl -1.6766 0.5073 3.2622
C 0.4611 1.1309 1.7158
C 1.0057 1.7523 2.9375
N 2.1311 1.5379 3.5069
O 2.9063 0.5811 2.8222
C 1.1249 1.1539 0.4862
N 2.3224 1.8940 0.3318
O 3.4131 1.0337 -0.0043
C 0.5749 0.5558 -0.6596
C 1.2391 0.7790 -1.9881
C -0.6361 -0.1410 -0.5487
N -1.2149 -0.8840 -1.5911
C -2.4143 -0.3533 -2.2074
C -0.3805 -1.6666 -2.4755
H -1.8932 -2.6286 0.2975
H -3.4728 -2.4957 1.1117
H -1.9775 -2.2570 2.0450
H 0.3905 2.4590 3.4801
H 3.6579 0.4838 3.4119
H 2.5775 2.3504 1.1984
H 3.4868 0.4441 0.7593
H 0.4922 0.8454 -2.7754
H 1.9440 -0.0112 -2.2433
H 1.8008 1.7087 -1.9496
H -2.1864 0.3941 -2.9785
H -3.0480 0.0992 -1.4505
H -2.9683 -1.1673 -2.6767
H 0.5128 -1.9903 -1.9461
H -0.9384 -2.5548 -2.7791
H -0.0729 -1.1397 -3.3848